Computed proton affinities (gas phase, 298.15 K, ±0.02 eV)

**COc1csc(O)n1**

{"ion_formed": "COc1csc(O)[nH+]1", "atom": "N", "proton_affinity_ev": 9.372}
{"ion_formed": "C[OH+]c1csc(O)n1", "atom": "O", "proton_affinity_ev": 7.983}

**O=[N+]([O-])N1CCCO1**

{"ion_formed": "O=[N+]([O-])[NH+]1CCCO1", "atom": "N", "proton_affinity_ev": 8.435}
{"ion_formed": "O=[N+]([O-])N1CCC[OH+]1", "atom": "O", "proton_affinity_ev": 7.823}

**CC(OS(C)(=O)=O)C(=O)O**

{"ion_formed": "CC(OS(C)(=O)=O)C(O)=[OH+]", "atom": "O", "proton_affinity_ev": 8.630}
{"ion_formed": "CC(OS(C)(=O)=[OH+])C(=O)O", "atom": "O", "proton_affinity_ev": 8.620}
{"ion_formed": "CC([OH+]S(C)(=O)=O)C(=O)O", "atom": "O", "proton_affinity_ev": 7.877}